Geometry (calculated, isolated molecules, Å, at the energy minimum):

21
C8H9NO3
C 0.211 0.259 0.022
C -2.194 0.850 1.817
H -3.723 -0.125 3.074
H -2.385 0.172 0.996
C 1.312 0.018 -0.720
C -0.870 1.485 1.894
H -0.692 -0.293 -0.208
C 1.315 -0.939 -1.798
C -2.998 0.678 3.032
H -2.592 1.008 3.980
H 0.406 -1.484 -2.017
O -3.299 1.720 2.110
O 1.294 -2.758 -3.829
H -0.771 2.236 2.668
H 1.104 1.764 1.280
H 2.230 0.555 -0.510
H 3.363 -0.727 -2.456
N 2.338 -2.154 -3.624
O 3.372 -2.298 -4.267
C 2.394 -1.186 -2.548
C 0.185 1.220 1.102

Structure: O=[N+]([O-])/C=C/C=C/C=C\[C@H]1CO1

21
C8H9NO3
O 1.640 -0.273 4.017
H 1.411 -1.696 -2.167
C -0.216 -0.252 -2.090
C 0.623 -1.251 -2.764
H -1.635 2.106 1.518
C -0.069 1.165 3.436
H 0.644 -0.474 -0.197
C -0.958 1.015 -0.138
C -0.936 1.357 1.170
H 0.678 0.039 1.871
N 0.841 0.573 4.395
H 0.518 -2.998 -4.107
O 1.013 -0.932 -4.108
C -0.044 0.792 2.153
C 0.111 -2.015 -3.906
H -1.680 1.510 -0.776
H -0.902 -1.837 -4.245
C -0.106 0.041 -0.785
O 0.737 0.975 5.549
H -0.949 0.256 -2.708
H -0.721 1.897 3.883

Structure: O=[N+]([O-])/C=C/C=C\C=C\[C@H]1CO1

21
C8H9NO3
H 1.608 -2.689 -4.458
H 0.710 0.461 1.800
C 0.479 -0.222 -0.807
O -0.374 1.658 5.579
C -1.320 1.427 3.536
O 0.924 1.042 3.953
C -0.279 0.586 1.389
H -2.188 1.777 4.067
H 2.253 -1.131 -2.611
C -0.528 0.280 0.097
C 1.242 -1.074 -3.000
H -1.529 0.412 -0.301
O 1.162 -0.614 -4.358
H -0.773 -0.421 -2.495
C 0.875 -1.983 -4.091
H 1.483 -0.340 -0.416
N -0.167 1.367 4.406
C 0.223 -0.545 -2.085
H -0.164 -2.265 -4.211
H -2.303 1.193 1.766
C -1.333 1.081 2.239

Structure: O=[N+]([O-])\C=C/C=C/C=C/[C@H]1CO1